Conformers (calculated, gas phase, atoms numbered as in the SMILES, hydrogens last, machine-learned potential, ±0.4 kJ/mol):

CC(C)c1cccc(CCC(F)(F)F)c1:

conformer: shape | energy above the lowest (kJ/mol)
1: C1-C2-C4-C5 117°; C7-C8-C9-C10 -90°; C8-C9-C10-C11 179°; C9-C10-C11-F12 -60° | 0.00
2: C1-C2-C4-C5 -62°; C7-C8-C9-C10 -90°; C8-C9-C10-C11 -180°; C9-C10-C11-F12 -60° | 0.12
3: C1-C2-C4-C5 -120°; C7-C8-C9-C10 81°; C8-C9-C10-C11 -178°; C9-C10-C11-F12 -59° | 0.12
4: C1-C2-C4-C5 63°; C7-C8-C9-C10 94°; C8-C9-C10-C11 177°; C9-C10-C11-F12 179° | 0.21

O=P(O)(O)Oc1ncccc1Br:

1: O1-P2-O3-H13 -22°; O1-P2-O4-H14 162°; O1-P2-O5-C6 -174°; P2-O5-C6-N7 20°; hydrogen bond O4-H···N7 1.84 Å | 0.00
2: O1-P2-O3-H13 -11°; O1-P2-O4-H14 76°; O1-P2-O5-C6 -70°; P2-O5-C6-N7 -26°; hydrogen bond O4-H···N7 1.96 Å | 0.31
3: O1-P2-O3-H13 173°; O1-P2-O4-H14 71°; O1-P2-O5-C6 -67°; P2-O5-C6-N7 -26°; hydrogen bond O4-H···N7 2.00 Å | 5.66

Nc1ccc([C@H](N)[C@H]2CC[C@H]3NCCC[C@]34SCCC[C@@H]24)cc1:

1: H24-N1-C2-C3 -156°; C4-C5-C6-N7 29°; C5-C6-N7-H29 -62°; C5-C6-C8-C9 86°; C6 on C8 axial; N12 on C11 equatorial; C15 on C16 axial; S17 on C16 equatorial; C20 on C21 equatorial; C10 on C11 axial; S17 on C16 axial; C21 on C16 equatorial; C15 on C16 axial; C11 on C16 equatorial; C8 on C21 equatorial | 0.00
2: H24-N1-C2-C3 27°; C4-C5-C6-N7 -156°; C5-C6-N7-H29 45°; C5-C6-C8-C9 59°; C6 on C8 axial; N12 on C11 equatorial; C15 on C16 axial; S17 on C16 equatorial; C20 on C21 equatorial; C10 on C11 axial; S17 on C16 axial; C21 on C16 equatorial; C15 on C16 axial; C11 on C16 equatorial; C8 on C21 equatorial | 6.38
3: H24-N1-C2-C3 -156°; C4-C5-C6-N7 28°; C5-C6-N7-H29 56°; C5-C6-C8-C9 -79°; C6 on C8 axial; N12 on C11 equatorial; C15 on C16 axial; S17 on C16 equatorial; C20 on C21 equatorial; C10 on C11 axial; S17 on C16 axial; C21 on C16 equatorial; C15 on C16 axial; C11 on C16 equatorial; C8 on C21 equatorial | 10.08
4: H24-N1-C2-C3 156°; C4-C5-C6-N7 -115°; C5-C6-N7-H29 -67°; C5-C6-C8-C9 176° | 22.91
5: H24-N1-C2-C3 156°; C4-C5-C6-N7 -152°; C5-C6-N7-H29 57°; C5-C6-C8-C9 68° | 26.98

Nc1ccc([C@H](N)[C@H]2CC[C@H]3NCCC[C@@]34SCCC[C@@H]24)cc1:

1: H24-N1-C2-C3 156°; C4-C5-C6-N7 -156°; C5-C6-N7-H29 -178°; C5-C6-C8-C9 70°; C6 on C8 axial; N12 on C11 equatorial; C15 on C16 equatorial; S17 on C16 axial; C20 on C21 equatorial; C10 on C11 equatorial; S17 on C16 axial; C21 on C16 equatorial; C15 on C16 axial; C11 on C16 equatorial; C8 on C21 axial | 0.00
2: H24-N1-C2-C3 -28°; C4-C5-C6-N7 -170°; C5-C6-N7-H29 -60°; C5-C6-C8-C9 69°; C6 on C8 axial; N12 on C11 equatorial; C15 on C16 equatorial; S17 on C16 axial; C20 on C21 equatorial; C10 on C11 equatorial; S17 on C16 axial; C21 on C16 equatorial; C15 on C16 axial; C11 on C16 equatorial; C8 on C21 axial | 10.88
3: H24-N1-C2-C3 156°; C4-C5-C6-N7 -119°; C5-C6-N7-H29 54°; C5-C6-C8-C9 -173° | 12.68
4: H24-N1-C2-C3 156°; C4-C5-C6-N7 -83°; C5-C6-N7-H29 56°; C5-C6-C8-C9 151°; C6 on C8 axial; N12 on C11 equatorial; C15 on C16 equatorial; S17 on C16 axial; C20 on C21 equatorial; C10 on C11 equatorial; S17 on C16 axial; C21 on C16 equatorial; C15 on C16 axial; C11 on C16 equatorial; C8 on C21 axial | 16.69
5: H24-N1-C2-C3 27°; C4-C5-C6-N7 -112°; C5-C6-N7-H29 -58°; C5-C6-C8-C9 -175° | 18.15